Electron affinities of radicals, calculated (isolated molecules, 298.15 K, machine-learned potential, ±0.5 kcal/mol)

radical: anion | electron affinity (kcal/mol)
CC([O])CCC(F)(F)F: CC([O-])CCC(F)(F)F | 55.2
[O]OC[N+](=O)[O-]: O=[N+]([O-])CO[O-] | 53.8
CN(c1ccnc2c([O])cccc12)C1CCCN1: CN(c1ccnc2c([O-])cccc12)C1CCCN1 | 53.1
O=C[C]1COOC1: O=C[C-]1COOC1 | 48.8
CSc1cccc(C(=O)O[CH]S(C)(=O)=O)c1: CSc1cccc(C(=O)O[CH-]S(C)(=O)=O)c1 | 54.4
[CH2]S(=O)(=O)COC(=O)c1cccc(SC)c1: [CH2-]S(=O)(=O)COC(=O)c1cccc(SC)c1 | 60.7
[O]Cc1ccc(S)nc1: [O-]Cc1ccc(S)nc1 | 56.8
OCc1ccc([S])nc1: OCc1ccc([S-])nc1 | 63.6
CSc1cccnc1C(=O)O[O]: CSc1cccnc1C(=O)O[O-] | 64.5
CCc1ccccc1[NH]: CCc1ccccc1[NH-] | 38.1
COC1CC([N]C(C)=O)(N(C)C)OCO1: COC1CC([N-]C(C)=O)(N(C)C)OCO1 | 69.8
[CH2]C(=O)NC1(N(C)C)CC(OC)OCO1: [CH2-]C(=O)NC1(N(C)C)CC(OC)OCO1 | 45.2